Conformers (computed, gas phase, atoms numbered as in the SMILES, hydrogens last, ±0.1 kcal/mol):

c1ccc(CO[C@@H]2CC[C@H]3c4nnccc4OC[C@H]3C2)nc1:

| conformer | shape | ΔE (kcal/mol) |
| --- | --- | --- |
| 1 | C3-C4-C5-O6 67°; C4-C5-O6-C7 57°; C5-O6-C7-C8 -175°; O6 on C7 equatorial; C11 on C10 equatorial; C18 on C19 axial | 0.00 |
| 2 | C3-C4-C5-O6 3°; C4-C5-O6-C7 -171°; C5-O6-C7-C8 -71°; O6 on C7 equatorial; C11 on C10 equatorial; C18 on C19 axial | 0.16 |
| 3 | C3-C4-C5-O6 121°; C4-C5-O6-C7 -59°; C5-O6-C7-C8 -71°; O6 on C7 equatorial; C11 on C10 equatorial; C18 on C19 axial | 2.01 |
| 4 | C3-C4-C5-O6 7°; C4-C5-O6-C7 -163°; C5-O6-C7-C8 71°; O6 on C7 equatorial; C11 on C10 equatorial; C18 on C19 axial | 2.51 |
| 5 | C3-C4-C5-O6 24°; C4-C5-O6-C7 74°; C5-O6-C7-C8 -156° | 3.88 |

C#C[C@@H]1CNN(CN[C@@H]2COc3cnccc32)C1:

| conformer | shape | ΔE (kcal/mol) |
| --- | --- | --- |
| 1 | N5-N6-C7-N8 -67°; N6-C7-N8-C9 -60°; C7-N8-C9-C10 -85° | 0.00 |
| 2 | N5-N6-C7-N8 -70°; N6-C7-N8-C9 -75°; C7-N8-C9-C10 54° | 0.11 |
| 3 | N5-N6-C7-N8 177°; N6-C7-N8-C9 174°; C7-N8-C9-C10 179° | 1.16 |
| 4 | N5-N6-C7-N8 -67°; N6-C7-N8-C9 -73°; C7-N8-C9-C10 -154° | 2.22 |
| 5 | N5-N6-C7-N8 175°; N6-C7-N8-C9 179°; C7-N8-C9-C10 -79° | 2.54 |

C#C[C@@H]1CNN(CN[C@H]2COc3cnccc32)C1:

| conformer | shape | ΔE (kcal/mol) |
| --- | --- | --- |
| 1 | N5-N6-C7-N8 69°; N6-C7-N8-C9 55°; C7-N8-C9-C10 -69° | 0.00 |
| 2 | N5-N6-C7-N8 171°; N6-C7-N8-C9 -76°; C7-N8-C9-C10 86° | 2.34 |
| 3 | N5-N6-C7-N8 -76°; N6-C7-N8-C9 -60°; C7-N8-C9-C10 72° | 2.61 |
| 4 | N5-N6-C7-N8 -71°; N6-C7-N8-C9 170°; C7-N8-C9-C10 -68° | 2.88 |
| 5 | N5-N6-C7-N8 -74°; N6-C7-N8-C9 -73°; C7-N8-C9-C10 86° | 2.93 |

CCCC(=O)N(C)Cc1ccc(N)cc1:

| conformer | shape | ΔE (kcal/mol) |
| --- | --- | --- |
| 1 | C1-C2-C3-C4 72°; C2-C3-C4-O5 8°; C3-C4-N6-C7 11°; C4-N6-C8-C9 -95°; N6-C8-C9-C10 73° | 0.00 |
| 2 | C1-C2-C3-C4 -72°; C2-C3-C4-O5 -7°; C3-C4-N6-C7 -10°; C4-N6-C8-C9 98°; N6-C8-C9-C10 114° | 0.02 |
| 3 | C1-C2-C3-C4 180°; C2-C3-C4-O5 -1°; C3-C4-N6-C7 13°; C4-N6-C8-C9 -94°; N6-C8-C9-C10 -105° | 0.05 |
| 4 | C1-C2-C3-C4 180°; C2-C3-C4-O5 5°; C3-C4-N6-C7 -12°; C4-N6-C8-C9 97°; N6-C8-C9-C10 110° | 0.05 |
| 5 | C1-C2-C3-C4 69°; C2-C3-C4-O5 18°; C3-C4-N6-C7 176°; C4-N6-C8-C9 89°; N6-C8-C9-C10 -15° | 0.14 |

O=[N+]([O-])c1ccc(CS(=O)(=O)[C@@H]2CC[C@@H]3CC[C@@H]32)cc1F:

| conformer | shape | ΔE (kcal/mol) |
| --- | --- | --- |
| 1 | O1-N2-C4-C5 149°; C6-C7-C8-S9 -118°; C7-C8-S9-O10 173°; C8-S9-C12-C13 173° | 0.00 |
| 2 | O1-N2-C4-C5 27°; C6-C7-C8-S9 -66°; C7-C8-S9-O10 60°; C8-S9-C12-C13 -70° | 0.14 |
| 3 | O1-N2-C4-C5 -28°; C6-C7-C8-S9 -111°; C7-C8-S9-O10 -60°; C8-S9-C12-C13 -86° | 0.21 |
| 4 | O1-N2-C4-C5 -149°; C6-C7-C8-S9 69°; C7-C8-S9-O10 170°; C8-S9-C12-C13 -87° | 0.22 |
| 5 | O1-N2-C4-C5 150°; C6-C7-C8-S9 119°; C7-C8-S9-O10 58°; C8-S9-C12-C13 -172° | 0.37 |

O=[N+]([O-])c1ccc(CS(=O)(=O)[C@@H]2CC[C@H]3CC[C@@H]32)cc1F:

| conformer | shape | ΔE (kcal/mol) |
| --- | --- | --- |
| 1 | O1-N2-C4-C5 -149°; C6-C7-C8-S9 73°; C7-C8-S9-O10 169°; C8-S9-C12-C13 179° | 0.00 |
| 2 | O1-N2-C4-C5 148°; C6-C7-C8-S9 -77°; C7-C8-S9-O10 -178°; C8-S9-C12-C13 -159° | 0.60 |
| 3 | O1-N2-C4-C5 149°; C6-C7-C8-S9 103°; C7-C8-S9-O10 57°; C8-S9-C12-C13 -158° | 0.61 |
| 4 | O1-N2-C4-C5 148°; C6-C7-C8-S9 -70°; C7-C8-S9-O10 59°; C8-S9-C12-C13 -62° | 1.12 |
| 5 | O1-N2-C4-C5 -29°; C6-C7-C8-S9 87°; C7-C8-S9-O10 -65°; C8-S9-C12-C13 -177° | 1.25 |